Bond dissociation enthalpies, calculated (gas phase, 298.15 K, ±2 kJ/mol)

**O=CN(COC(F)(F)F)C[N+](=O)[O-]**

bond: radicals formed | bond dissociation enthalpy (kJ/mol)
C-F: O=CN(CO[C](F)F)C[N+](=O)[O-] + fluorine atom, [F] | 535
C-O: [O]CN(C=O)C[N+](=O)[O-] + F[C](F)F | 429
C-H: O=CN([CH]OC(F)(F)F)C[N+](=O)[O-] + hydrogen atom, [H] | 413
C-N: O=C[N]C[N+](=O)[O-] + [CH2]OC(F)(F)F | 409
C-N: formyl radical, [CH]=O + O=[N+]([O-])C[N]COC(F)(F)F | 406
C-H: O=CN([CH][N+](=O)[O-])COC(F)(F)F + hydrogen atom, [H] | 404
C-H: O=[C]N(COC(F)(F)F)C[N+](=O)[O-] + hydrogen atom, [H] | 403
C-N: O=C[N]COC(F)(F)F + [CH2][N+](=O)[O-] | 399
C-O: [CH2]N(C=O)C[N+](=O)[O-] + [O]C(F)(F)F | 393
C-N: [CH2]N(C=O)COC(F)(F)F + O=[N+][O-] | 230

**COC(=O)c1cnc(OC(C)=O)cn1**

C-H: COC(=O)c1[c]nc(OC(C)=O)cn1 + hydrogen atom, [H] | 460
C-H: COC(=O)c1cnc(OC(C)=O)[c]n1 + hydrogen atom, [H] | 452
C-C: CO[C]=O + CC(=O)Oc1cn[c]cn1 | 423
C-O: methoxy radical, C[O] + CC(=O)Oc1cnc([C]=O)cn1 | 422
C-H: [CH2]OC(=O)c1cnc(OC(C)=O)cn1 + hydrogen atom, [H] | 416
C-H: [CH2]C(=O)Oc1cnc(C(=O)OC)cn1 + hydrogen atom, [H] | 413
C-O: COC(=O)c1cn[c]cn1 + CC([O])=O | 410
C-C: COC(=O)c1cnc(O[C]=O)cn1 + methyl radical, [CH3] | 391
C-O: methyl radical, [CH3] + CC(=O)Oc1cnc(C([O])=O)cn1 | 371
C-O: COC(=O)c1cnc([O])cn1 + acetyl radical, C[C]=O | 335

**CCc1ccc([N+](=O)[O-])cn1**

C-H: CCc1c[c]c([N+](=O)[O-])cn1 + hydrogen atom, [H] | 481
C-H: CCc1[c]cc([N+](=O)[O-])cn1 + hydrogen atom, [H] | 475
C-H: CCc1ccc([N+](=O)[O-])[c]n1 + hydrogen atom, [H] | 455
C-H: [CH2]Cc1ccc([N+](=O)[O-])cn1 + hydrogen atom, [H] | 427
C-C: ethyl radical, [CH2]C + O=[N+]([O-])c1cc[c]nc1 | 421
C-H: C[CH]c1ccc([N+](=O)[O-])cn1 + hydrogen atom, [H] | 362
C-C: methyl radical, [CH3] + [CH2]c1ccc([N+](=O)[O-])cn1 | 329
C-N: CCc1cc[c]cn1 + O=[N+][O-] | 305

**NCc1ccc(C=O)s1**

C-H: NCc1c[c]c(C=O)s1 + hydrogen atom, [H] | 484
C-H: NCc1[c]cc(C=O)s1 + hydrogen atom, [H] | 484
C-C: NCc1cc[c]s1 + formyl radical, [CH]=O | 438
N-H: [NH]Cc1ccc(C=O)s1 + hydrogen atom, [H] | 422
C-C: [CH2]N + O=Cc1cc[c]s1 | 420
C-H: NCc1ccc([C]=O)s1 + hydrogen atom, [H] | 377
C-H: N[CH]c1ccc(C=O)s1 + hydrogen atom, [H] | 314
C-N: amino radical, [NH2] + [CH2]c1ccc(C=O)s1 | 291

**C#Cc1cocc1C(=O)O**

C-C: [C]#C + O=C(O)c1[c]coc1 | 611
C-H: [C]#Cc1cocc1C(=O)O + hydrogen atom, [H] | 551
C-H: C#Cc1[c]occ1C(=O)O + hydrogen atom, [H] | 508
C-H: C#Cc1co[c]c1C(=O)O + hydrogen atom, [H] | 506
C-C: C#Cc1[c]coc1 + O=[C]O | 473
O-H: C#Cc1cocc1C([O])=O + hydrogen atom, [H] | 461
C-O: C#Cc1cocc1[C]=O + hydroxyl radical, [OH] | 455

**CC(=O)OCNC(=O)c1cccc(C2CC2)c1**

C-C: CC(=O)OCNC(=O)c1c[c]ccc1 + [CH]1CC1 | 472
C-H: CC(=O)OCNC(=O)c1c[c]cc(C2CC2)c1 + hydrogen atom, [H] | 471
C-H: CC(=O)OCNC(=O)c1cc[c]c(C2CC2)c1 + hydrogen atom, [H] | 469
C-H: CC(=O)OCNC(=O)c1[c]ccc(C2CC2)c1 + hydrogen atom, [H] | 469
C-H: CC(=O)OCNC(=O)c1[c]c(C2CC2)ccc1 + hydrogen atom, [H] | 461
C-H: CC(=O)OCNC(=O)c1cccc(C2[CH]C2)c1 + hydrogen atom, [H] | 452
N-H: CC(=O)OC[N]C(=O)c1cccc(C2CC2)c1 + hydrogen atom, [H] | 451
C-C: CC(=O)OCN[C]=O + [c]1cccc(C2CC2)c1 | 427
C-O: acetyl radical, C[C]=O + [O]CNC(=O)c1cccc(C2CC2)c1 | 422
C-N: CC(=O)OC[NH] + O=[C]c1cccc(C2CC2)c1 | 411
C-H: [CH2]C(=O)OCNC(=O)c1cccc(C2CC2)c1 + hydrogen atom, [H] | 410
C-N: [CH2]OC(C)=O + [NH]C(=O)c1cccc(C2CC2)c1 | 409
C-H: CC(=O)OCNC(=O)c1cccc([C]2CC2)c1 + hydrogen atom, [H] | 409
C-H: CC(=O)O[CH]NC(=O)c1cccc(C2CC2)c1 + hydrogen atom, [H] | 408
C-C: methyl radical, [CH3] + O=[C]OCNC(=O)c1cccc(C2CC2)c1 | 397
C-O: CC([O])=O + [CH2]NC(=O)c1cccc(C2CC2)c1 | 358

**COC(=O)C=CC(N)=O**

N-H: COC(=O)C=CC([NH])=O + hydrogen atom, [H] | 471
C-H: COC(=O)C=[C]C(N)=O + hydrogen atom, [H] | 467
C-H: COC(=O)[C]=CC(N)=O + hydrogen atom, [H] | 461
C-C: CO[C]=O + [CH]=CC(N)=O | 439
C-O: methoxy radical, C[O] + NC(=O)C=C[C]=O | 422
C-C: [CH]=CC(=O)OC + N[C]=O | 417
C-H: [CH2]OC(=O)C=CC(N)=O + hydrogen atom, [H] | 415
C-N: COC(=O)C=C[C]=O + amino radical, [NH2] | 374
C-O: methyl radical, [CH3] + NC(=O)C=CC([O])=O | 372